Calculated electron affinities of radicals (isolated molecules, 298.15 K, ±0.5 kcal/mol):

radical,anion,electron affinity (kcal/mol)
c1ccc(OC2O[N]C3CCCOC32)cc1,c1ccc(OC2O[N-]C3CCCOC32)cc1,17.7
CC(C)N1CC[C](C(N)=O)CC1,CC(C)N1CC[C-](C(N)=O)CC1,32.0
CC(C)N1CCC(C([NH])=O)CC1,CC(C)N1CCC(C([NH-])=O)CC1,66.2
[NH]C(=O)c1coc(Br)n1,[NH-]C(=O)c1coc(Br)n1,74.9